**Bond lengths and angles, computed (isolated molecules, atoms numbered as in the SMILES, hydrogens last)**

C[S@](=O)[SiH2]OCS(C)(=O)=O

{"bond": "C1-S2", "length_angstrom": 1.805}
{"bond": "S2=O3", "length_angstrom": 1.509}
{"bond": "S2-Si4", "length_angstrom": 2.220}
{"bond": "Si4-O5", "length_angstrom": 1.637}
{"bond": "O5-C6", "length_angstrom": 1.392}
{"bond": "C6-S7", "length_angstrom": 1.790}
{"bond": "S7-C8", "length_angstrom": 1.756}
{"bond": "S7=O9", "length_angstrom": 1.442}
{"bond": "S7=O10", "length_angstrom": 1.432}

{"angle": "C1-S2-O3", "value_degrees": 106.8}
{"angle": "C1-S2-Si4", "value_degrees": 95.2}
{"angle": "O3-S2-Si4", "value_degrees": 103.0}
{"angle": "S2-Si4-O5", "value_degrees": 110.4}
{"angle": "Si4-O5-C6", "value_degrees": 128.9}
{"angle": "O5-C6-S7", "value_degrees": 111.9}
{"angle": "C6-S7-C8", "value_degrees": 105.0}
{"angle": "C6-S7-O9", "value_degrees": 104.6}
{"angle": "C6-S7-O10", "value_degrees": 107.1}
{"angle": "C8-S7-O9", "value_degrees": 108.5}
{"angle": "C8-S7-O10", "value_degrees": 110.0}
{"angle": "O9-S7-O10", "value_degrees": 120.4}

COCOC(F)(F)OC(=O)n1nnc(F)n1

{"bond": "C1-O2", "length_angstrom": 1.428}
{"bond": "O2-C3", "length_angstrom": 1.377}
{"bond": "C3-O4", "length_angstrom": 1.440}
{"bond": "O4-C5", "length_angstrom": 1.343}
{"bond": "C5-F6", "length_angstrom": 1.320}
{"bond": "C5-F7", "length_angstrom": 1.336}
{"bond": "C5-O8", "length_angstrom": 1.407}
{"bond": "O8-C9", "length_angstrom": 1.341}
{"bond": "C9=O10", "length_angstrom": 1.183}
{"bond": "C9-N11", "length_angstrom": 1.425}
{"bond": "N11:N12", "length_angstrom": 1.335}
{"bond": "N12:N13", "length_angstrom": 1.298}
{"bond": "N13:C14", "length_angstrom": 1.351}
{"bond": "C14-F15", "length_angstrom": 1.298}
{"bond": "C14:N16", "length_angstrom": 1.308}
{"bond": "N16:N11", "length_angstrom": 1.338}

{"angle": "C1-O2-C3", "value_degrees": 113.0}
{"angle": "O2-C3-O4", "value_degrees": 111.7}
{"angle": "C3-O4-C5", "value_degrees": 115.2}
{"angle": "O4-C5-F6", "value_degrees": 108.5}
{"angle": "O4-C5-F7", "value_degrees": 111.9}
{"angle": "O4-C5-O8", "value_degrees": 114.3}
{"angle": "F6-C5-F7", "value_degrees": 108.2}
{"angle": "F6-C5-O8", "value_degrees": 110.7}
{"angle": "F7-C5-O8", "value_degrees": 103.0}
{"angle": "C5-O8-C9", "value_degrees": 116.7}
{"angle": "O8-C9-O10", "value_degrees": 129.3}
{"angle": "O8-C9-N11", "value_degrees": 108.0}
{"angle": "O10-C9-N11", "value_degrees": 122.7}
{"angle": "C9-N11-N12", "value_degrees": 120.5}

CS[C@H](NC#CCO)c1onc(Br)c1/C=N\OC#N

{"bond": "C1-S2", "length_angstrom": 1.802}
{"bond": "S2-C3", "length_angstrom": 1.812}
{"bond": "C3-N4", "length_angstrom": 1.453}
{"bond": "N4-C5", "length_angstrom": 1.358}
{"bond": "C5#C6", "length_angstrom": 1.208}
{"bond": "C6-C7", "length_angstrom": 1.469}
{"bond": "C7-O8", "length_angstrom": 1.412}
{"bond": "C3-C9", "length_angstrom": 1.498}
{"bond": "C9:O10", "length_angstrom": 1.339}
{"bond": "O10:N11", "length_angstrom": 1.397}
{"bond": "N11:C12", "length_angstrom": 1.301}
{"bond": "C12-Br13", "length_angstrom": 1.855}
{"bond": "C12:C14", "length_angstrom": 1.427}
{"bond": "C14-C15", "length_angstrom": 1.453}
{"bond": "C15=N16", "length_angstrom": 1.278}
{"bond": "N16-O17", "length_angstrom": 1.454}
{"bond": "O17-C18", "length_angstrom": 1.293}
{"bond": "C18#N19", "length_angstrom": 1.159}
{"bond": "C14:C9", "length_angstrom": 1.368}

{"angle": "C1-S2-C3", "value_degrees": 97.7}
{"angle": "S2-C3-N4", "value_degrees": 110.5}
{"angle": "S2-C3-C9", "value_degrees": 106.9}
{"angle": "N4-C3-C9", "value_degrees": 114.2}
{"angle": "C3-N4-C5", "value_degrees": 117.2}
{"angle": "N4-C5-C6", "value_degrees": 176.6}
{"angle": "C5-C6-C7", "value_degrees": 179.1}
{"angle": "C6-C7-O8", "value_degrees": 113.9}
{"angle": "C3-C9-O10", "value_degrees": 115.0}
{"angle": "C3-C9-C14", "value_degrees": 135.2}
{"angle": "O10-C9-C14", "value_degrees": 109.7}
{"angle": "C9-O10-N11", "value_degrees": 110.2}
{"angle": "O10-N11-C12", "value_degrees": 104.3}
{"angle": "N11-C12-Br13", "value_degrees": 120.4}

CC(=O)N[C@H]1C[C@]2(N)CC[C@@]12COc1cc(C#N)cc(CCO)n1

{"bond": "C1-C2", "length_angstrom": 1.506}
{"bond": "C2=O3", "length_angstrom": 1.228}
{"bond": "C2-N4", "length_angstrom": 1.348}
{"bond": "N4-C5", "length_angstrom": 1.431}
{"bond": "C5-C6", "length_angstrom": 1.600}
{"bond": "C6-C7", "length_angstrom": 1.563}
{"bond": "C7-N8", "length_angstrom": 1.487}
{"bond": "C7-C9", "length_angstrom": 1.567}
{"bond": "C9-C10", "length_angstrom": 1.595}
{"bond": "C10-C11", "length_angstrom": 1.574}
{"bond": "C11-C12", "length_angstrom": 1.543}
{"bond": "C12-O13", "length_angstrom": 1.435}
{"bond": "O13-C14", "length_angstrom": 1.351}
{"bond": "C14:C15", "length_angstrom": 1.397}
{"bond": "C15:C16", "length_angstrom": 1.384}
{"bond": "C16-C17", "length_angstrom": 1.437}
{"bond": "C17#N18", "length_angstrom": 1.158}
{"bond": "C16:C19", "length_angstrom": 1.397}
{"bond": "C19:C20", "length_angstrom": 1.386}
{"bond": "C20-C21", "length_angstrom": 1.504}
{"bond": "C21-C22", "length_angstrom": 1.522}
{"bond": "C22-O23", "length_angstrom": 1.409}
{"bond": "C20:N24", "length_angstrom": 1.346}
{"bond": "C11-C5", "length_angstrom": 1.597}
{"bond": "N24:C14", "length_angstrom": 1.318}
{"bond": "C11-C7", "length_angstrom": 1.510}

{"angle": "C1-C2-O3", "value_degrees": 121.2}
{"angle": "C1-C2-N4", "value_degrees": 115.8}
{"angle": "O3-C2-N4", "value_degrees": 122.9}
{"angle": "C2-N4-C5", "value_degrees": 122.7}
{"angle": "N4-C5-C6", "value_degrees": 116.5}
{"angle": "N4-C5-C11", "value_degrees": 119.9}
{"angle": "C6-C5-C11", "value_degrees": 84.1}
{"angle": "C5-C6-C7", "value_degrees": 85.9}
{"angle": "C6-C7-N8", "value_degrees": 101.6}
{"angle": "C6-C7-C9", "value_degrees": 151.7}
{"angle": "C6-C7-C11", "value_degrees": 88.3}
{"angle": "N8-C7-C9", "value_degrees": 105.7}
{"angle": "N8-C7-C11", "value_degrees": 110.9}
{"angle": "C9-C7-C11", "value_degrees": 88.7}